Computed enthalpies of isomers (isolated molecules, 298.15 K)

C11H20N2O (±0.2 kcal/mol)

isomer: enthalpy above the lowest of these (kcal/mol)
CC(=O)[C@@]12N[C@@H]1CCNC[C@H]2C(C)C: 0.1
CC(=O)[C@@]12N[C@H]1CCNC[C@@H]2C(C)C: 12.1
CC(=O)[C@@]12N[C@@H]1CCNC[C@@H]2C(C)C: 0.0
CC(=O)[C@@]12N[C@H]1CCNC[C@H]2C(C)C: 15.1

C7H15NO2S (±0.5 kcal/mol)

CS(=O)(=O)[C@@H]1CCC[C@@H](N)C1: 0.0
CS(=O)(=O)[C@@H]1CCC[C@H]1CN: 5.3

C13H18O (±0.6 kcal/mol)

COc1cccc(C2CC2)c1C(C)C: 31.5
CO/C=C/c1cccc(C(C)(C)C)c1: 19.9
C=CCOc1cccc(C(C)(C)C)c1: 22.7
CC(C)(C)CCc1cccc(C=O)c1: 0.0
CC(C)COc1cccc(C2CC2)c1: 26.8

C12H20N2 (±0.2 kcal/mol)

C#CN1CCC[C@@H](C[C@H]2CCCN2)C1: 0.0
C#CN1CCC[C@@H](C[C@@H]2CCCN2)C1: 1.7

C5H10BNO3 (±0.2 kcal/mol)

CC[C@@H]1NC(=O)[C@@H]1B(O)O: 0.5
CC[C@@H]1NC(=O)[C@H]1B(O)O: 0.0

C19H26N4O (±0.3 kcal/mol)

C[C@@H]1c2[nH]cnc2C[C@@H]1C#C[C@H]1C[C@H]2[C@H]3NCOC[C@@H]3CN[C@@H]2C1: 14.2
C[C@@H]1c2[nH]cnc2C[C@@H]1C#C[C@@H]1C[C@@H]2[C@H]3NCOC[C@H]3CN[C@@H]2C1: 0.0
C[C@@H]1c2[nH]cnc2C[C@@H]1C#C[C@@H]1C[C@@H]2[C@H]3NCOC[C@@H]3CN[C@@H]2C1: 4.9
C[C@@H]1c2[nH]cnc2C[C@@H]1C#C[C@H]1C[C@@H]2[C@H]3NCOC[C@@H]3CN[C@H]2C1: 1.0

C7H12O (±0.18 kcal/mol)

C=C/C=C(\O)CCC: 0.0
C=C/C=C(/O)CCC: 0.4

C6H7ClFNO2 (±0.2 kcal/mol)

O=C1NC(=O)[C@@H](CCl)[C@@H]1CF: 0.0
O=C1NC(=O)[C@H](CCl)[C@@H]1CF: 1.1